Enthalpies of isomers of C6H13NS (calculated, isolated molecules, 298.15 K, machine-learned potential, ±0.4 kcal/mol)

| isomer | relative enthalpy (kcal/mol) |
| --- | --- |
| CSN1CCCCC1 | 0.0 |
| CC/C=C/N(C)CS | 9.6 |
| CCN(C)/C=C/SC | 11.5 |